Heats of reaction (computed, isolated molecules, 298.15 K, machine-learned potential, ±0.03 eV)

reaction	type	heat of reaction (eV)	ΔG (eV)	log10 K
CCOC(=O)C(N)SC + ClCl (chlorine) ⇌ CCOC(=O)C(N)(Cl)SC + Cl (hydrogen chloride)	chlorination of a saturated carbon	-1.228	-1.191	20.1
CCOC(=O)C(N)SC + ClCl (chlorine) ⇌ CSC(N)C(=O)OC(C)Cl + Cl (hydrogen chloride)	chlorination of a saturated carbon	-1.285	-1.253	21.2